**Geometry, computed (isolated molecules, Å, at the energy minimum)**

25
C7H13F3N2
H -1.5579 0.1968 -0.7010
C -0.3679 -1.5241 -0.2615
F 2.6855 1.6273 1.2322
C 0.6902 -1.2299 -1.3173
H 2.4442 0.0115 -1.5807
H -0.5460 1.6790 1.0106
H -3.8565 -0.6068 0.3529
F 2.9154 2.3873 -0.7701
C 2.0080 2.0690 0.1636
F 1.4097 3.2132 0.5277
H 0.4289 0.3329 1.5996
H -2.3351 0.3542 1.6350
N -2.0292 -0.5253 1.2319
C -0.0462 0.7555 0.7114
N -3.1456 -1.2420 0.6998
H 2.2576 -0.6513 0.0383
C 1.0145 1.0555 -0.3458
H 0.2099 -0.8328 -2.2164
C -1.0610 -0.2453 0.1784
H 0.0978 -1.9738 0.6201
H 1.1940 -2.1505 -1.6119
H 0.5373 1.5309 -1.2076
H -1.1114 -2.2267 -0.6331
H -3.5500 -1.7826 1.4502
C 1.7138 -0.2220 -0.8066
SMILES: NN[C@@H]1CCC[C@H](C(F)(F)F)C1